Calculated tautomers (gas phase, 298.15 K, machine-learned potential, ±0.5 kcal/mol):

tautomer A: tautomer B, ΔH (A to B) (kcal/mol), ΔG (A to B) (kcal/mol), B at equilibrium (%)
- SNC(S)=Nc1ccccc1: S=C(NS)Nc1ccccc1, -8.2, -7.8, >99
- SN=C(S)Nc1ccccc1: S=C(NS)Nc1ccccc1, -8.2, -7.8, >99